Bond strengths, calculated (gas phase, 298.15 K, from a machine-learned potential, ±0.5 kcal/mol)

**NC(=O)c1ccsc1**

bond,radicals formed,bond dissociation enthalpy (kcal/mol)
C-N,[NH2] + O=[C]c1ccsc1,97.8
C-C,N[C]=O + [c]1ccsc1,103.4
N-H,[NH]C(=O)c1ccsc1 + [H],110.1
C-H,NC(=O)c1[c]csc1 + [H],114.4
C-H,NC(=O)c1[c]scc1 + [H],116.9
C-H,NC(=O)c1c[c]sc1 + [H],117.8

**NC(=O)c1cscc1-c1ccccc1**

bond,radicals formed,bond dissociation enthalpy (kcal/mol)
C-N,[NH2] + O=[C]c1cscc1-c1ccccc1,98.4
C-C,N[C]=O + [c]1cscc1-c1ccccc1,102.3
N-H,[NH]C(=O)c1cscc1-c1ccccc1 + [H],111.9
C-H,NC(=O)c1cscc1-c1c[c]ccc1 + [H],112.8
C-H,NC(=O)c1cscc1-c1cc[c]cc1 + [H],113.0
C-H,NC(=O)c1cscc1-c1[c]cccc1 + [H],113.4
C-H,NC(=O)c1cs[c]c1-c1ccccc1 + [H],117.8
C-C,NC(=O)c1[c]csc1 + [c]1ccccc1,118.9
C-H,NC(=O)c1[c]scc1-c1ccccc1 + [H],118.9

**NC(=O)c1cscc1C(=O)O**

bond,radicals formed,bond dissociation enthalpy (kcal/mol)
C-N,[NH2] + O=[C]c1cscc1C(=O)O,102.2
C-C,N[C]=O + O=C(O)c1[c]csc1,104.9
C-C,NC(=O)c1[c]csc1 + O=[C]O,108.7
C-O,NC(=O)c1cscc1[C]=O + [OH],109.5
O-H,NC(=O)c1cscc1C([O])=O + [H],111.8
N-H,[NH]C(=O)c1cscc1C(=O)O + [H],113.5
C-H,NC(=O)c1[c]scc1C(=O)O + [H],117.0
C-H,NC(=O)c1cs[c]c1C(=O)O + [H],118.1

**NC(=O)c1cscc1C1CC1**

bond,radicals formed,bond dissociation enthalpy (kcal/mol)
C-N,[NH2] + O=[C]c1cscc1C1CC1,97.9
C-H,NC(=O)c1cscc1[C]1CC1 + [H],98.5
C-C,N[C]=O + [c]1cscc1C1CC1,103.1
C-H,NC(=O)c1cscc1C1[CH]C1 + [H],109.3
N-H,[NH]C(=O)c1cscc1C1CC1 + [H],110.8
C-C,NC(=O)c1[c]csc1 + [CH]1CC1,114.3
C-H,NC(=O)c1cs[c]c1C1CC1 + [H],117.4
C-H,NC(=O)c1[c]scc1C1CC1 + [H],117.5